A distorted molecule, calculated positions (Å), displacements from the relaxed shape (Å), forces (kcal/mol/Å, ±0.2) and work on the way back, half of force times distance (kcal/mol). Atoms in the order of the SMILES, hydrogens last

**C=CCB(O)O**

Positions:
C1 1.981 0.145 -0.698
C2 0.892 -0.639 -0.682
C3 -0.046 -0.687 0.554
B4 -1.277 0.205 0.444
O5 -1.319 1.386 -0.368
O6 -2.404 -0.144 1.100
H7 2.237 0.690 0.194
H8 2.662 0.244 -1.552
H9 0.586 -1.105 -1.508
H10 -0.331 -1.721 0.707
H11 0.517 -0.377 1.481
H12 -0.465 1.492 -0.826
H13 -3.117 0.499 1.076

Displacements:
C1 0.002 -0.048 -0.024
C2 -0.010 -0.047 -0.055
C3 -0.034 0.035 0.005
B4 0.014 0.002 0.010
O5 -0.025 0.041 -0.058
O6 0.011 -0.014 -0.024
H7 -0.065 -0.065 0.001
H8 0.084 -0.030 0.018
H9 -0.040 0.039 0.013
H10 -0.007 0.035 0.009
H11 0.003 0.044 0.020
H12 -0.008 0.020 -0.062
H13 -0.007 -0.023 0.069

Forces:
C1 1.4 -7.1 -8.2
C2 17.1 61.5 94.2
C3 53.3 -12.9 -7.6
B4 -27.4 53.9 -38.0
O5 17.2 -37.1 21.9
O6 -6.5 -0.8 10.4
H7 4.6 2.9 3.5
H8 -11.4 -2.7 7.4
H9 -25.3 -46.5 -71.5
H10 -4.9 -4.0 4.8
H11 -8.5 -6.2 -20.1
H12 -13.6 -1.1 7.8
H13 4.1 0.3 -4.7

Work:
C1 -0.3
C2 4.1
C3 1.2
B4 0.3
O5 1.6
O6 0.2
H7 0.2
H8 0.4
H9 0.9
H10 0.0
H11 0.4
H12 0.2
H13 0.2

Sum of the work: 9.3 kcal/mol. Energy above the relaxed shape: 9.1 kcal/mol